Calculated isomers (isolated molecules, 298.15 K):

**C8H8N2O3 (±2 kJ/mol)**

isomer	relative enthalpy (kJ/mol)
CC(=O)Nc1cccc(C(=O)O)n1	0
CC(=O)Nc1ccncc1C(=O)O	10
CC(=O)Oc1cccc(C(N)=O)n1	26
CC(=O)Nc1cnccc1C(=O)O	27
CC(=O)Nc1cncc(C(=O)O)c1	35
COC(=O)c1cccc(C(N)=O)n1	46
CC(=O)Oc1ccncc1C(N)=O	60
COC(=O)c1cncc(C(N)=O)c1	65
CC(=O)Oc1cncc(C(N)=O)c1	66
CC(=O)Oc1cnccc1C(N)=O	68
COC(=O)c1cnccc1C(N)=O	77
COC(=O)c1ccncc1C(N)=O	81

**C10H14F2N2O (±1 kJ/mol)**

isomer	relative enthalpy (kJ/mol)
CC(C)(C)n1ccc(C(F)F)c1/C=N/O	0
CC(C)(C)n1ccc(C(F)F)c1/C=N\O	7

**C12H14F3NOS (±3 kJ/mol)**

isomer	relative enthalpy (kJ/mol)
CC(C)(CC(F)(F)F)c1ccccc1SC(N)=O	0
O=C(C[C@H]1CCC[C@@H](C(F)(F)F)C1)c1ccns1	38
CSCC(=O)N(C)Cc1ccc(C(F)(F)F)cc1	49
FC(F)(F)Oc1ncccc1SC1CCCCC1	51
CN(/C=C/[S@](C)=O)Cc1ccc(C(F)(F)F)cc1	210

**C9H12ClNO (±2 kJ/mol)**

isomer	relative enthalpy (kJ/mol)
COc1ccc(C[C@H](N)Cl)cc1	0
C#C[C@H]1CN[C@H]2OCC[C@H]2[C@@H]1Cl	170

**C9H13NOSi (±2 kJ/mol)**

isomer	relative enthalpy (kJ/mol)
O/N=C(\C[SiH3])Cc1ccccc1	0
COc1ccc([C@H]2N[C@@H]2[SiH3])cc1	35

**C12H13F2NO (±1.1 kJ/mol)**

isomer	relative enthalpy (kJ/mol)
C=C[C@H](OC/C=C/C(F)F)c1ccncc1	0
C=C[C@H](OC/C=C\C(F)F)c1ccncc1	6

**C8H7BrN2O2S (±3 kJ/mol)**

isomer	relative enthalpy (kJ/mol)
CS(=O)(=O)c1ccc2nc(Br)[nH]c2c1	0
N#CCNS(=O)(=O)c1cccc(Br)c1	73

**C6H7N9OS2 (±1.2 kJ/mol)**

isomer	relative enthalpy (kJ/mol)
CC(=O)n1nnc(NN/C(S)=N/c2nncs2)n1	0
CC(=O)n1nnc(NN/C(S)=N\c2nncs2)n1	1